## Reaction thermochemistry (computed, isolated molecules, 298.15 K, from a machine-learned potential, ±0.6 kcal/mol)

reaction	reaction enthalpy (kcal/mol)
CN=C1CCC1C=O + O -> O=CC1CCC1=O + CN	1.5
CN=CC1CCC1=O + O -> O=CC1CCC1=O + CN	5.4
O=C1CCC1C(O)O -> O=CC1CCC1=O + O	9.2
C=O + CC1CCC1=O -> O=CC1CCC1=O + C	-9.6
COC(O)C1CCC1=O -> O=CC1CCC1=O + CO	14.1
COC1(O)CCC1C=O -> O=CC1CCC1=O + CO	10.8
O=CC1CC(Cl)C1=O + Cl -> O=CC1CCC1=O + ClCl	27.1
O=C1CCC1C=NO + O -> O=CC1CCC1=O + NO	12.5
CC(C)(Cl)C1CCCC1=O + Cl -> CC(C)C1CCCC1=O + ClCl	32.8
CC + CCC1CCCC1=O -> CC(C)C1CCCC1=O + C	-3.8
CC(C)C1CCCC1(O)O -> CC(C)C1CCCC1=O + O	2.3
CC(C)C1CCCC1(O)C#N -> CC(C)C1CCCC1=O + C#N	9.3
CC(C)C1CCCC1=NO + O -> CC(C)C1CCCC1=O + NO	10.1
CC1CCCC1=O + CCC -> CC(C)C1CCCC1=O + C	-3.8
CC(C)C1C(=O)CCC1Cl + Cl -> CC(C)C1CCCC1=O + ClCl	30.7
CN=C1CCCC1C(C)C + O -> CC(C)C1CCCC1=O + CN	0.6
CC1CC(Cl)C(O)C1=O + Cl -> CC1CCC(O)C1=O + ClCl	29.4
CC1CCC(=O)C1=O + [H][H] -> CC1CCC(O)C1=O	-22.0
CC1CC=CC1=O + O -> CC1CCC(O)C1=O	-5.4
CC1CCC(O)C1O -> CC1CCC(O)C1=O + [H][H]	12.8
CC1CCC(O)C1(O)O -> CC1CCC(O)C1=O + O	6.2
O=C1C(O)CCC1CCl + Cl -> CC1CCC(O)C1=O + ClCl	28.2
CC1CCC(O)C1=NO + O -> CC1CCC(O)C1=O + NO	10.5
CN=C1C(C)CCC1O + O -> CC1CCC(O)C1=O + CN	1.2
CN=C1CCCC1C + O -> CC1CCCC1=O + CN	0.7
CC1C(=O)CCC1Cl + Cl -> CC1CCCC1=O + ClCl	30.8
CC1CCCC1(O)C#N -> CC1CCCC1=O + C#N	9.7
CC1CCCC1O -> CC1CCCC1=O + [H][H]	11.3
CC1CCCC1=NO + O -> CC1CCCC1=O + NO	10.3
COC1(O)CCCC1C -> CC1CCCC1=O + CO	7.0
O=C1CCCC1CCl + Cl -> CC1CCCC1=O + ClCl	28.2
CC1CCCC1(O)O -> CC1CCCC1=O + O	3.1
CCC1CCCC1(O)OC -> CCC1CCCC1=O + CO	6.2
CC(Cl)C1CCCC1=O + Cl -> CCC1CCCC1=O + ClCl	31.5
CC + CC1CCCC1=O -> CCC1CCCC1=O + C	-2.6
CCC1CCCC1=NC + O -> CCC1CCCC1=O + CN	0.7
CCC1C(=O)CCC1Cl + Cl -> CCC1CCCC1=O + ClCl	31.2
CCC1CCCC1O -> CCC1CCCC1=O + [H][H]	11.2
CCC1CCCC1(O)O -> CCC1CCCC1=O + O	2.9
CCC1CCCC1=NO + O -> CCC1CCCC1=O + NO	10.3
COC1CCC(F)C1(O)OC -> COC1CCC(F)C1=O + CO	15.5
CN=C1C(F)CCC1OC + O -> COC1CCC(F)C1=O + CN	5.4
COC1CCC(F)C1(O)O -> COC1CCC(F)C1=O + O	11.2
COC1CCC(F)C1(O)C#N -> COC1CCC(F)C1=O + C#N	17.6
COC1(Cl)CCC(F)C1=O + Cl -> COC1CCC(F)C1=O + ClCl	32.5
COC1CCC(F)C1=NO + O -> COC1CCC(F)C1=O + NO	13.8
O=C1C(F)CCC1OCCl + Cl -> COC1CCC(F)C1=O + ClCl	32.2
COC1CCC(F)C1O -> COC1CCC(F)C1=O + [H][H]	21.6
COC1CCCC1(O)OC -> COC1CCCC1=O + CO	8.5
COC1(Cl)CCCC1=O + Cl -> COC1CCCC1=O + ClCl	33.4
COC1CCC(Cl)C1=O + Cl -> COC1CCCC1=O + ClCl	27.2
COC1CCCC1(O)O -> COC1CCCC1=O + O	7.1
CN=C1CCCC1OC + O -> COC1CCCC1=O + CN	1.1
COC1CCCC1O -> COC1CCCC1=O + [H][H]	15.6
COC1CCCC1=NO + O -> COC1CCCC1=O + NO	12.7
COC1CCCC1(O)C#N -> COC1CCCC1=O + C#N	13.7
COCC1CCCC1(O)C#N -> COCC1CCCC1=O + C#N	12.0
COCC1CCCC1=NO + O -> COCC1CCCC1=O + NO	10.3
COC(Cl)C1CCCC1=O + Cl -> COCC1CCCC1=O + ClCl	34.6
COCC1CCCC1O -> COCC1CCCC1=O + [H][H]	13.0
COCC1CCCC1(O)OC -> COCC1CCCC1=O + CO	9.1
CC1CCCC1=O + COC -> COCC1CCCC1=O + C	-5.7
COCC1CCCC1(O)O -> COCC1CCCC1=O + O	5.5
CN=C1CCCC1COC + O -> COCC1CCCC1=O + CN	0.9